Bond dissociation enthalpy by substituent, computed (isolated molecules, 298.15 K, machine-learned potential, ±2 kJ/mol)

substituent,molecule,product,bond dissociation enthalpy (kJ/mol)
phenyl,O=Cc1ccc2ccc(-c3ccccc3)nc2c1,O=Cc1ccc2c[c]c(-c3ccccc3)nc2c1 + [H],467.1
aminomethyl,NCc1ccc2ccc(C=O)cc2n1,NCc1[c]cc2ccc(C=O)cc2n1 + [H],472.3
H,O=Cc1ccc2cccnc2c1,O=Cc1ccc2c[c]cnc2c1 + [H],474.8
mercapto,O=Cc1ccc2ccc(S)nc2c1,O=Cc1ccc2c[c]c(S)nc2c1 + [H],475.8
bromo,O=Cc1ccc2ccc(Br)nc2c1,O=Cc1ccc2c[c]c(Br)nc2c1 + [H],479.4
hydroxy,O=Cc1ccc2ccc(O)nc2c1,O=Cc1ccc2c[c]c(O)nc2c1 + [H],480.7
cyano,N#Cc1ccc2ccc(C=O)cc2n1,N#Cc1[c]cc2ccc(C=O)cc2n1 + [H],480.8
methoxycarbonyl,COC(=O)c1ccc2ccc(C=O)cc2n1,COC(=O)c1[c]cc2ccc(C=O)cc2n1 + [H],481.8

substituent,molecule,product,bond dissociation enthalpy (kJ/mol)
dihydroxyboryl,OB(O)C(c1ccccc1)c1ccncc1,OB(O)[CH]c1ccncc1 + [c]1ccccc1,366.5
2-oxopropyl,CC(=O)CC(c1ccccc1)c1ccncc1,CC(=O)C[CH]c1ccncc1 + [c]1ccccc1,377.7
aminomethyl,NCC(c1ccccc1)c1ccncc1,NC[CH]c1ccncc1 + [c]1ccccc1,382.1
H,c1ccc(Cc2ccncc2)cc1,[c]1ccccc1 + [CH2]c1ccncc1,382.2
propargyl,C#CCC(c1ccccc1)c1ccncc1,C#CC[CH]c1ccncc1 + [c]1ccccc1,382.8
fluoromethyl,FCC(c1ccccc1)c1ccncc1,FC[CH]c1ccncc1 + [c]1ccccc1,384.4

substituent,molecule,product,bond dissociation enthalpy (kJ/mol)
vinyl,C=CCCC(C)ON=O,C=C[CH]CC(C)ON=O + [H],360.0
ethynyl,C#CCCC(C)ON=O,C#C[CH]CC(C)ON=O + [H],376.1
amino,CC(CCN)ON=O,CC(C[CH]N)ON=O + [H],383.1
carbamoyl,CC(CCC(N)=O)ON=O,CC(C[CH]C(N)=O)ON=O + [H],398.2
aminomethyl,CC(CCCN)ON=O,CC(C[CH]CN)ON=O + [H],413.8
ethyl,CCCCC(C)ON=O,CC[CH]CC(C)ON=O + [H],414.1
hydroxymethyl,CC(CCCO)ON=O,CC(C[CH]CO)ON=O + [H],417.5
H,CCC(C)ON=O,[CH2]CC(C)ON=O + [H],426.0